## Conformers, computed (isolated molecules, atoms numbered as in the SMILES, hydrogens last, ±0.1 kcal/mol)

### CN(/C=N\O)[C@H]1[C@H](C(F)F)[C@H](CN)SC[C@@H]1C(C)(C)C

conformer	shape	ΔE (kcal/mol)
1	C1-N2-C3-N4 -19°; C3-N4-O5-H25 -179°; C1-N2-C6-C7 -64°; C6-C7-C8-F9 87°; C7-C11-C12-N13 47°; N2 on C6 equatorial; C8 on C7 equatorial; C12 on C11 axial; C17 on C16 equatorial	0.00
2	C1-N2-C3-N4 -180°; C3-N4-O5-H25 -177°; C1-N2-C6-C7 -63°; C6-C7-C8-F9 -40°; C7-C11-C12-N13 171°; N2 on C6 equatorial; C8 on C7 equatorial; C12 on C11 axial; C17 on C16 equatorial	2.08
3	C1-N2-C3-N4 19°; C3-N4-O5-H25 180°; C1-N2-C6-C7 102°; C6-C7-C8-F9 -177°; C7-C11-C12-N13 -62°	3.11

### C[C@H](S)c1nncc(CCOC=O)c1S(N)(=O)=O

conformer	shape	ΔE (kcal/mol)
1	C1-C2-S3-H23 71°; C1-C2-C4-N5 37°; C7-C8-C9-C10 98°; C8-C9-C10-O11 -55°; C9-C10-O11-C12 102°; hydrogen bond N16-H···O13 2.05 Å	0.00
2	C1-C2-S3-H23 -64°; C1-C2-C4-N5 59°; C7-C8-C9-C10 -98°; C8-C9-C10-O11 62°; C9-C10-O11-C12 178°	5.45
3	C1-C2-S3-H23 165°; C1-C2-C4-N5 38°; C7-C8-C9-C10 -96°; C8-C9-C10-O11 51°; C9-C10-O11-C12 78°	6.46
4	C1-C2-S3-H23 -179°; C1-C2-C4-N5 46°; C7-C8-C9-C10 90°; C8-C9-C10-O11 -174°; C9-C10-O11-C12 80°	7.04
5	C1-C2-S3-H23 -58°; C1-C2-C4-N5 -129°; C7-C8-C9-C10 106°; C8-C9-C10-O11 -176°; C9-C10-O11-C12 -81°; hydrogen bond N16-H···O13 1.94 Å	7.37

### CC(=O)O[N@]1C[C@H]1Oc1ccccc1

conformer	shape	ΔE (kcal/mol)
1	C1-C2-O4-N5 -176°; C2-O4-N5-C6 -83°; C6-C7-O8-C9 153°; C7-O8-C9-C10 169°	0.00
2	C1-C2-O4-N5 175°; C2-O4-N5-C6 173°; C6-C7-O8-C9 162°; C7-O8-C9-C10 -32°	0.19
3	C1-C2-O4-N5 1°; C2-O4-N5-C6 -154°; C6-C7-O8-C9 151°; C7-O8-C9-C10 -4°	0.81
4	C1-C2-O4-N5 -179°; C2-O4-N5-C6 -144°; C6-C7-O8-C9 153°; C7-O8-C9-C10 168°	1.43

### CC(=O)O[N@]1C[C@@H]1Oc1ccccc1

conformer	shape	ΔE (kcal/mol)
1	C1-C2-O4-N5 -179°; C2-O4-N5-C6 -179°; C6-C7-O8-C9 -153°; C7-O8-C9-C10 -168°	0.00
2	C1-C2-O4-N5 179°; C2-O4-N5-C6 -179°; C6-C7-O8-C9 -154°; C7-O8-C9-C10 13°	0.04
3	C1-C2-O4-N5 176°; C2-O4-N5-C6 179°; C6-C7-O8-C9 -157°; C7-O8-C9-C10 13°	0.22
4	C1-C2-O4-N5 0°; C2-O4-N5-C6 -161°; C6-C7-O8-C9 -151°; C7-O8-C9-C10 -175°	2.95

### C=CCC(=N)COc1ccccc1

conformer	shape	ΔE (kcal/mol)
1	C1-C2-C3-C4 -113°; C2-C3-C4-N5 -97°; C3-C4-C6-O7 -171°; C4-C6-O7-C8 81°; C6-O7-C8-C9 -5°	0.00
2	C1-C2-C3-C4 119°; C2-C3-C4-N5 109°; C3-C4-C6-O7 179°; C4-C6-O7-C8 180°; C6-O7-C8-C9 1°	0.43
3	C1-C2-C3-C4 117°; C2-C3-C4-N5 100°; C3-C4-C6-O7 174°; C4-C6-O7-C8 -180°; C6-O7-C8-C9 -1°	0.43
4	C1-C2-C3-C4 119°; C2-C3-C4-N5 111°; C3-C4-C6-O7 -177°; C4-C6-O7-C8 83°; C6-O7-C8-C9 -11°	0.71

### CC(C)[C@H]1CC[C@H](Br)C[C@H]1S

conformer	shape	ΔE (kcal/mol)
1	C1-C2-C4-C5 62°; C9-C10-S11-H28 -54°; C2 on C4 equatorial; Br8 on C7 equatorial; S11 on C10 axial	0.00
2	C1-C2-C4-C5 -177°; C9-C10-S11-H28 -49°; C2 on C4 equatorial; Br8 on C7 equatorial; S11 on C10 axial	2.12
3	C1-C2-C4-C5 -36°; C9-C10-S11-H28 -53°; C2 on C4 equatorial; Br8 on C7 equatorial; S11 on C10 axial	2.14
4	C1-C2-C4-C5 -34°; C9-C10-S11-H28 -166°; C2 on C4 equatorial; Br8 on C7 equatorial; S11 on C10 axial	2.45
5	C1-C2-C4-C5 55°; C9-C10-S11-H28 -67°; C2 on C4 axial; Br8 on C7 axial; S11 on C10 equatorial	5.06